## Calculated deprotonation enthalpies (gas phase, 298.15 K, from a machine-learned potential, ±2 kJ/mol)

### C#CCC(=O)OCCO

{"ion_formed": "C#C[CH-]C(=O)OCCO", "atom": "C", "deprotonation_enthalpy_kj_per_mol": 1453}
{"ion_formed": "C#CCC(=O)OCC[O-]", "atom": "O", "deprotonation_enthalpy_kj_per_mol": 1519}
{"ion_formed": "[C-]#CCC(=O)OCCO", "atom": "C", "deprotonation_enthalpy_kj_per_mol": 1521}

### C#CCC(=O)OCN

{"ion_formed": "C#C[CH-]C(=O)OCN", "atom": "C", "deprotonation_enthalpy_kj_per_mol": 1471}
{"ion_formed": "[C-]#CCC(=O)OCN", "atom": "C", "deprotonation_enthalpy_kj_per_mol": 1542}